# Calculated enthalpies of homolysis (gas phase, 298.15 K, machine-learned potential, ±0.02 eV)

## COC(=O)C=CC1CC1c1ccccc1

bond: radicals formed, enthalpy of homolysis (eV)
C-O: methyl radical ([CH3]) + [O]C(=O)C=CC1CC1c1ccccc1, 3.786
C-H: COC(=O)C=C[C]1CC1c1ccccc1 + hydrogen atom ([H]), 4.120
C-H: COC(=O)C=CC1C[C]1c1ccccc1 + hydrogen atom ([H]), 4.204
C-H: [CH2]OC(=O)C=CC1CC1c1ccccc1 + hydrogen atom ([H]), 4.282
C-O: methoxy radical (C[O]) + O=[C]C=CC1CC1c1ccccc1, 4.316
C-H: COC(=O)C=CC1[CH]C1c1ccccc1 + hydrogen atom ([H]), 4.688
C-C: CO[C]=O + [CH]=CC1CC1c1ccccc1, 4.690
C-H: COC(=O)C=[C]C1CC1c1ccccc1 + hydrogen atom ([H]), 4.772
C-C: COC(=O)C=CC1[CH]C1 + phenyl radical ([c]1ccccc1), 4.848
C-H: COC(=O)C=CC1CC1c1[c]cccc1 + hydrogen atom ([H]), 4.859
C-H: COC(=O)C=CC1CC1c1c[c]ccc1 + hydrogen atom ([H]), 4.881
C-H: COC(=O)C=CC1CC1c1cc[c]cc1 + hydrogen atom ([H]), 4.895
C-C: [CH]=CC(=O)OC + [CH]1CC1c1ccccc1, 4.902
C-H: COC(=O)[C]=CC1CC1c1ccccc1 + hydrogen atom ([H]), 4.910

## CCc1ccccc1C(C)(C)C

C-C: CCc1ccccc1[C](C)C + methyl radical ([CH3]), 3.276
C-C: methyl radical ([CH3]) + [CH2]c1ccccc1C(C)(C)C, 3.313
C-H: C[CH]c1ccccc1C(C)(C)C + hydrogen atom ([H]), 3.788
C-C: CCc1[c]cccc1 + tert-butyl radical (C[C](C)C), 3.990
C-C: ethyl radical ([CH2]C) + CC(C)(C)c1[c]cccc1, 4.108
C-H: [CH2]C(C)(C)c1ccccc1CC + hydrogen atom ([H]), 4.328
C-H: [CH2]Cc1ccccc1C(C)(C)C + hydrogen atom ([H]), 4.395
C-H: CCc1ccc[c]c1C(C)(C)C + hydrogen atom ([H]), 4.749
C-H: CCc1[c]cccc1C(C)(C)C + hydrogen atom ([H]), 4.840
C-H: CCc1cc[c]cc1C(C)(C)C + hydrogen atom ([H]), 4.879
C-H: CCc1c[c]ccc1C(C)(C)C + hydrogen atom ([H]), 4.889

## C#CC(O)C=C

C-O: C#C[CH]C=C + hydroxyl radical ([OH]), 3.097
C-H: C#C[C](O)C=C + hydrogen atom ([H]), 3.137
C-C: C#C[CH]O + vinyl radical ([CH]=C), 3.671
C-C: [C]#C + C=C[CH]O, 4.465
O-H: C#CC([O])C=C + hydrogen atom ([H]), 4.661
C-H: C#CC(O)[C]=C + hydrogen atom ([H]), 4.782
C-H: [CH]=CC(O)C#C + hydrogen atom ([H]), 4.845
C-H: [C]#CC(O)C=C + hydrogen atom ([H]), 5.776

## FC(F)C(Oc1ccccc1)c1ccccc1

C-O: FC(F)[CH]c1ccccc1 + phenoxy radical ([O]c1ccccc1), 2.467
C-C: F[CH]F + [CH](Oc1ccccc1)c1ccccc1, 3.440
C-H: FC(F)[C](Oc1ccccc1)c1ccccc1 + hydrogen atom ([H]), 3.837
C-C: FC(F)[CH]Oc1ccccc1 + phenyl radical ([c]1ccccc1), 4.361
C-H: F[C](F)C(Oc1ccccc1)c1ccccc1 + hydrogen atom ([H]), 4.460
C-O: [O]C(c1ccccc1)C(F)F + phenyl radical ([c]1ccccc1), 4.509
C-H: FC(F)C(Oc1c[c]ccc1)c1ccccc1 + hydrogen atom ([H]), 4.884
C-H: FC(F)C(Oc1ccccc1)c1c[c]ccc1 + hydrogen atom ([H]), 4.893
C-H: FC(F)C(Oc1ccccc1)c1cc[c]cc1 + hydrogen atom ([H]), 4.900
C-H: FC(F)C(Oc1ccccc1)c1[c]cccc1 + hydrogen atom ([H]), 4.906
C-H: FC(F)C(Oc1cc[c]cc1)c1ccccc1 + hydrogen atom ([H]), 4.930
C-H: FC(F)C(Oc1[c]cccc1)c1ccccc1 + hydrogen atom ([H]), 4.955
C-F: fluorine atom ([F]) + F[CH]C(Oc1ccccc1)c1ccccc1, 5.230

## COC(=O)CS(=O)(=O)NCC=O

C-S: [CH2]C(=O)OC + O=CCN[S](=O)=O, 2.996
N-S: COC(=O)C[S](=O)=O + [NH]CC=O, 3.349
C-C: [CH2]NS(=O)(=O)CC(=O)OC + formyl radical ([CH]=O), 3.399
C-H: COC(=O)CS(=O)(=O)N[CH]C=O + hydrogen atom ([H]), 3.596
C-N: COC(=O)CS([NH])(=O)=O + [CH2]C=O, 3.652
C-H: COC(=O)CS(=O)(=O)NC[C]=O + hydrogen atom ([H]), 3.904
C-O: methyl radical ([CH3]) + [O]C(=O)CS(=O)(=O)NCC=O, 3.935
C-C: CO[C]=O + [CH2]S(=O)(=O)NCC=O, 4.077
C-H: COC(=O)[CH]S(=O)(=O)NCC=O + hydrogen atom ([H]), 4.258
C-H: [CH2]OC(=O)CS(=O)(=O)NCC=O + hydrogen atom ([H]), 4.351
C-O: methoxy radical (C[O]) + O=[C]CS(=O)(=O)NCC=O, 4.400
N-H: COC(=O)CS(=O)(=O)[N]CC=O + hydrogen atom ([H]), 4.642

## N#CC=CCBr

C-Br: [CH2]C=CC#N + bromine atom ([Br]), 2.278
C-H: N#CC=C[CH]Br + hydrogen atom ([H]), 3.597
C-C: [CH]=CC#N + [CH2]Br, 4.468
C-H: N#C[C]=CCBr + hydrogen atom ([H]), 4.674
C-H: N#CC=[C]CBr + hydrogen atom ([H]), 4.739
C-C: [C]#N + [CH]=CCBr, 5.733